# Interaction energies (calculated, gas phase, molecules kept rigid in the shapes that they have in contact, zero with the same shapes far apart, ±0.1 kcal/mol)

## N/N=C/B(O)O and c1ccncc1 (pyridine), H···N

distance (Å)  energy (kcal/mol)
1.46          -3.3
1.66          -8.5
1.86          -9.7
2.06          -9.1
2.26          -7.9
2.56          -6.0
2.86          -4.4
3.36          -2.7
3.86          -1.8
4.86          -0.8
5.86          -0.5
7.86          -0.2

## F[C@@H]1CCO1 and CN (methylamine), C···N

distance (Å)  energy (kcal/mol)
2.89          -2.5
3.09          -4.5
3.29          -5.0
3.49          -4.7
3.69          -4.2
3.99          -3.3
4.29          -2.5
4.79          -1.5
5.29          -1.0
6.29          -0.4
7.29          -0.2
9.29          -0.1